Computed forces (±0.009 eV/Å), one bond to hydrogen stretched or pressed. Atoms in the order of the SMILES, hydrogens last

molecule	bond	relaxed length (Å)	length (Å)	force on H, away from its neighbour (eV/Å)	energy above the relaxed shape (eV)
C[S@@](=O)[C@H]1C=C(Oc2ccccc2)C1	C9–H20	1.081	1.405	-4.813	1.047
NC/C=C(/O)Cc1ccc(N)cc1	C13–H27	1.083	1.300	-4.120	0.546
Brc1cccc(/C=C\c2ccncc2)c1	C11–H22	1.083	0.952	6.685	0.383
C#CCCC(=O)/C=C(/O)c1ccc(OC)cc1	C7–H23	1.082	0.953	6.666	0.382
COC(=O)CC(=O)OC(=O)CSC	C1–H16	1.083	0.953	6.612	0.378
O=C1N[C@@H](O)[C@H]1c1ccco1	O5–H14	0.963	0.885	5.197	0.186